Effects of one substituent, calculated (gas phase, 298.15 K, ±2 kJ/mol):

Bond dissociation enthalpy

| substituent | molecule | product | bond dissociation enthalpy (kJ/mol) |
| --- | --- | --- | --- |
| tert-butyl | CC(C)(C)CNS(=O)(=O)Cc1ccccc1 | CC(C)(C)C[N]S(=O)(=O)Cc1ccccc1 + [H] | 418 |
| isopropyl | CC(C)CNS(=O)(=O)Cc1ccccc1 | CC(C)C[N]S(=O)(=O)Cc1ccccc1 + [H] | 421 |
| dimethylamino | CN(C)CNS(=O)(=O)Cc1ccccc1 | CN(C)C[N]S(=O)(=O)Cc1ccccc1 + [H] | 421 |
| H | CNS(=O)(=O)Cc1ccccc1 | C[N]S(=O)(=O)Cc1ccccc1 + [H] | 421 |
| methylthio | CSCNS(=O)(=O)Cc1ccccc1 | CSC[N]S(=O)(=O)Cc1ccccc1 + [H] | 421 |
| methyl | CCNS(=O)(=O)Cc1ccccc1 | CC[N]S(=O)(=O)Cc1ccccc1 + [H] | 422 |
| hydroxymethyl | O=S(=O)(Cc1ccccc1)NCCO | O=S(=O)(Cc1ccccc1)[N]CCO + [H] | 424 |
| cyclopropyl | O=S(=O)(Cc1ccccc1)NCC1CC1 | O=S(=O)(Cc1ccccc1)[N]CC1CC1 + [H] | 424 |
| mercapto | O=S(=O)(Cc1ccccc1)NCS | O=S(=O)(Cc1ccccc1)[N]CS + [H] | 424 |
| ethyl | CCCNS(=O)(=O)Cc1ccccc1 | CCC[N]S(=O)(=O)Cc1ccccc1 + [H] | 424 |
| phenyl | O=S(=O)(Cc1ccccc1)NCc1ccccc1 | O=S(=O)(Cc1ccccc1)[N]Cc1ccccc1 + [H] | 425 |
| vinyl | C=CCNS(=O)(=O)Cc1ccccc1 | C=CC[N]S(=O)(=O)Cc1ccccc1 + [H] | 425 |
| carbamoyl | NC(=O)CNS(=O)(=O)Cc1ccccc1 | NC(=O)C[N]S(=O)(=O)Cc1ccccc1 + [H] | 427 |
| amino | NCNS(=O)(=O)Cc1ccccc1 | NC[N]S(=O)(=O)Cc1ccccc1 + [H] | 428 |
| ethynyl | C#CCNS(=O)(=O)Cc1ccccc1 | C#CC[N]S(=O)(=O)Cc1ccccc1 + [H] | 428 |
| trifluoromethyl | O=S(=O)(Cc1ccccc1)NCC(F)(F)F | O=S(=O)(Cc1ccccc1)[N]CC(F)(F)F + [H] | 430 |
| acetyl | CC(=O)CNS(=O)(=O)Cc1ccccc1 | CC(=O)C[N]S(=O)(=O)Cc1ccccc1 + [H] | 431 |
| aminomethyl | NCCNS(=O)(=O)Cc1ccccc1 | NCC[N]S(=O)(=O)Cc1ccccc1 + [H] | 432 |
| cyano | N#CCNS(=O)(=O)Cc1ccccc1 | N#CC[N]S(=O)(=O)Cc1ccccc1 + [H] | 434 |
| methoxy | COCNS(=O)(=O)Cc1ccccc1 | COC[N]S(=O)(=O)Cc1ccccc1 + [H] | 436 |
| methoxycarbonyl | COC(=O)CNS(=O)(=O)Cc1ccccc1 | COC(=O)C[N]S(=O)(=O)Cc1ccccc1 + [H] | 438 |
| formyl | O=CCNS(=O)(=O)Cc1ccccc1 | O=CC[N]S(=O)(=O)Cc1ccccc1 + [H] | 438 |
| carboxy | O=C(O)CNS(=O)(=O)Cc1ccccc1 | O=C(O)C[N]S(=O)(=O)Cc1ccccc1 + [H] | 439 |
| chloro | O=S(=O)(Cc1ccccc1)NCCl | O=S(=O)(Cc1ccccc1)[N]CCl + [H] | 442 |
| bromo | O=S(=O)(Cc1ccccc1)NCBr | O=S(=O)(Cc1ccccc1)[N]CBr + [H] | 443 |
| acetoxy | CC(=O)OCNS(=O)(=O)Cc1ccccc1 | CC(=O)OC[N]S(=O)(=O)Cc1ccccc1 + [H] | 443 |
| methylsulfonyl | CS(=O)(=O)CNS(=O)(=O)Cc1ccccc1 | CS(=O)(=O)C[N]S(=O)(=O)Cc1ccccc1 + [H] | 444 |
| hydroxy | O=S(=O)(Cc1ccccc1)NCO | O=S(=O)(Cc1ccccc1)[N]CO + [H] | 444 |
| fluoro | O=S(=O)(Cc1ccccc1)NCF | O=S(=O)(Cc1ccccc1)[N]CF + [H] | 445 |
| nitro | O=[N+]([O-])CNS(=O)(=O)Cc1ccccc1 | O=[N+]([O-])C[N]S(=O)(=O)Cc1ccccc1 + [H] | 446 |
| acetamido | CC(=O)NCNS(=O)(=O)Cc1ccccc1 | CC(=O)NC[N]S(=O)(=O)Cc1ccccc1 + [H] | 449 |

| substituent | molecule | product | bond dissociation enthalpy (kJ/mol) |
| --- | --- | --- | --- |
| 2-furyl | 2-ethylfuran (CCc1ccco1) | [CH3] + [CH2]c1ccco1 | 312 |
| vinyl | 1-butene (C=CCC) | [CH2]C=C + [CH3] | 314 |
| 4-aminophenyl | CCc1ccc(N)cc1 | [CH3] + [CH2]c1ccc(N)cc1 | 319 |
| 4-methoxyphenyl | CCc1ccc(OC)cc1 | [CH3] + [CH2]c1ccc(OC)cc1 | 322 |
| 4-methylphenyl | CCc1ccc(C)cc1 | [CH3] + [CH2]c1ccc(C)cc1 | 323 |
| 4-nitrophenyl | CCc1ccc([N+](=O)[O-])cc1 | [CH3] + [CH2]c1ccc([N+](=O)[O-])cc1 | 323 |
| 4-(trifluoromethyl)phenyl | CCc1ccc(C(F)(F)F)cc1 | [CH3] + [CH2]c1ccc(C(F)(F)F)cc1 | 325 |
| propynyl | CC#CCC | [CH2]C#CC + [CH3] | 327 |
| methylthio | CCSC | [CH3] + [CH2]SC | 342 |
| amino | ethylamine (CCN) | [CH3] + [CH2]N | 345 |
| formyl | propanal (CCC=O) | [CH3] + [CH2]C=O | 349 |
| cyano | CCC#N | [CH3] + [CH2]C#N | 350 |
| dimethylphosphino | CCP(C)C | [CH3] + [CH2]P(C)C | 352 |
| acetyl | 2-butanone (CCC(C)=O) | [CH3] + [CH2]C(C)=O | 354 |
| trimethylsilyl | CC[Si](C)(C)C | [CH3] + [CH2][Si](C)(C)C | 361 |
| silyl | CC[SiH3] | [CH3] + [CH2][SiH3] | 362 |
| methoxycarbonyl | CCC(=O)OC | [CH3] + [CH2]C(=O)OC | 362 |
| cyclopropyl | ethylcyclopropane (CCC1CC1) | [CH3] + [CH2]C1CC1 | 363 |
| hydroxy | ethanol (CCO) | [CH3] + [CH2]O | 364 |
| cyclobutyl | ethylcyclobutane (CCC1CCC1) | [CH3] + [CH2]C1CCC1 | 371 |
| phenoxy | CCOc1ccccc1 | [CH3] + [CH2]Oc1ccccc1 | 371 |
| methyl | propane (CCC) | [CH3] + [CH2]C | 372 |
| isopropyl | CCC(C)C | [CH3] + [CH2]C(C)C | 373 |
| tert-butyl | CCC(C)(C)C | [CH3] + [CH2]C(C)(C)C | 373 |
| ethyl | butane (CCCC) | [CH3] + [CH2]CC | 374 |
| 2-hydroxyethyl | 1-butanol (CCCCO) | [CH3] + [CH2]CCO | 374 |
| 2-oxopropyl | CCCC(C)=O | [CH3] + [CH2]CC(C)=O | 374 |
| chloromethyl | CCCCl | [CH3] + [CH2]CCl | 375 |
| allyl | C=CCCC | [CH2]CC=C + [CH3] | 375 |
| hydroxymethyl | 1-propanol (CCCO) | [CH3] + [CH2]CO | 375 |
| benzyl | CCCc1ccccc1 | [CH3] + [CH2]Cc1ccccc1 | 377 |
| acetoxy | ethyl acetate (CCOC(C)=O) | [CH3] + [CH2]OC(C)=O | 377 |
| bromo | bromoethane (CCBr) | [CH3] + [CH2]Br | 378 |
| methoxymethyl | CCCOC | [CH3] + [CH2]COC | 378 |
| propargyl | C#CCCC | C#CC[CH2] + [CH3] | 379 |
| fluoromethyl | CCCF | [CH3] + [CH2]CF | 380 |
| nitro | CC[N+](=O)[O-] | [CH3] + [CH2][N+](=O)[O-] | 381 |
| cyanomethyl | CCCC#N | [CH3] + [CH2]CC#N | 382 |
| difluoromethyl | CCC(F)F | [CH3] + [CH2]C(F)F | 388 |
| trifluoromethyl | CCC(F)(F)F | [CH3] + [CH2]C(F)(F)F | 393 |

Hydrolysis of the C(=O)-N bond with O

| substituent | molecule | product | reaction enthalpy (kJ/mol) |
| --- | --- | --- | --- |
| bromo | O=CN(CS)CBr | O=CO + SCNCBr | 17 |
| acetoxy | CC(=O)OCN(C=O)CS | CC(=O)OCNCS + O=CO | 27 |
| H | CN(C=O)CS | CNCS + O=CO | 34 |
| propynyl | CC#CCN(C=O)CS | CC#CCNCS + O=CO | 34 |
| 4-methylphenyl | Cc1ccc(CN(C=O)CS)cc1 | Cc1ccc(CNCS)cc1 + O=CO | 35 |
| 2-furyl | O=CN(CS)Cc1ccco1 | O=CO + SCNCc1ccco1 | 36 |
| 2-hydroxyethyl | O=CN(CS)CCCO | O=CO + OCCCNCS | 39 |